Computed geometry (isolated molecules, Å, at the energy minimum)

**CC(=O)CC(=O)O/N=C\[S@@](C)=O, C6H9NO4S**

Rotational constants (GHz): 1.426, 0.476, 0.424

21
CC(=O)CC(=O)O/N=C\[S@@](C)=O
C -0.418 0.373 2.892
O -0.646 1.467 -0.030
H 0.748 -3.141 -1.595
H 1.597 -1.727 -2.264
H 2.304 1.168 1.196
C -0.651 0.018 -2.012
H -1.057 0.109 2.053
O -2.529 1.224 -1.134
C 1.240 1.337 1.076
C -0.254 -1.279 -1.323
O 1.479 2.107 3.554
H -1.338 -0.211 -2.825
O -0.639 -1.541 -0.207
H -1.003 0.532 3.794
C 0.625 -2.199 -2.120
H 0.197 -2.370 -3.108
C -1.372 0.938 -1.070
N 0.729 1.140 -0.070
S 0.403 1.944 2.556
H 0.347 -0.380 3.062
H 0.238 0.491 -2.426

**CC(=O)CC(=O)O/N=C\[SiH3], C5H9NO3Si**

Rotational constants (GHz): 1.779, 0.692, 0.568

19
CC(=O)CC(=O)O/N=C\[SiH3]
H -2.904 -2.168 0.010
O -0.332 -1.031 0.878
H 2.865 -0.416 0.185
H -4.523 -0.628 0.927
H -2.879 -1.629 2.377
H 1.733 0.754 0.883
C 1.826 -0.087 0.198
C 1.874 1.734 -1.601
C -2.019 0.354 0.673
O 0.842 -0.390 -1.951
H 2.930 1.882 -1.378
C 1.006 -1.255 0.670
H -2.397 1.355 0.491
H 1.311 2.456 -1.009
Si -3.139 -1.127 1.019
C 1.441 0.350 -1.207
O 1.425 -2.351 0.884
N -0.744 0.300 0.610
H 1.684 1.896 -2.657

**CC(=O)CC(=O)O/N=C/c1ccc(Cl)cc1, C11H10ClNO3**

Rotational constants (GHz): 1.120, 0.195, 0.173

26
CC(=O)CC(=O)O/N=C/c1ccc(Cl)cc1
C 1.099 1.381 0.104
H 0.270 -3.053 -0.040
H 2.240 2.832 -0.995
C 0.534 1.056 1.343
C -1.664 -2.180 0.032
H -2.353 -0.836 -1.470
C -2.764 -1.609 -0.820
H 1.381 0.806 -2.010
O -0.399 -3.156 -3.074
H 2.503 4.367 0.935
C -0.236 -2.538 -2.064
O -1.627 -2.041 1.232
C 1.957 3.441 1.038
C 1.804 2.576 -0.038
H -3.536 -1.182 -0.188
C 0.971 0.498 -1.052
Cl 1.577 4.165 3.605
O 0.349 -1.301 -2.164
H -1.003 -4.022 -0.815
H -3.183 -2.383 -1.464
C 1.394 3.099 2.258
N 0.381 -0.627 -0.928
H 0.249 1.674 3.380
H -0.018 0.133 1.458
C -0.607 -3.015 -0.681
C 0.681 1.914 2.420

**CC(=O)CC(=O)O/N=C\c1ccc(Cl)cc1, C11H10ClNO3**

Rotational constants (GHz): 1.244, 0.181, 0.167

26
CC(=O)CC(=O)O/N=C\c1ccc(Cl)cc1
H 1.568 -0.877 0.949
H 1.696 0.868 -2.778
H -3.924 -1.678 1.179
C -1.886 -1.162 0.749
C -0.546 -1.303 1.136
H -2.147 -0.567 -0.108
C 0.986 1.671 -2.594
H 0.885 2.269 -3.499
C 1.495 2.571 -1.477
O 0.728 3.132 -0.731
C -0.252 -2.081 2.263
C -0.377 1.114 -2.290
C 2.986 2.732 -1.394
C 0.611 -0.698 0.472
O -0.477 0.254 -1.225
N 0.749 0.021 -0.580
O -1.374 1.348 -2.903
H 3.421 1.777 -1.097
H -1.016 -3.307 3.858
H 0.778 -2.193 2.577
C -1.250 -2.709 2.991
H 3.396 2.988 -2.371
C -2.569 -2.554 2.585
C -2.892 -1.786 1.474
H 3.238 3.496 -0.666
Cl -3.827 -3.328 3.480

**CC(=O)C/C=N/OC(=O)CB(O)O, C6H10BNO5**

Rotational constants (GHz): 1.887, 0.258, 0.235

23
CC(=O)C/C=N/OC(=O)CB(O)O
O 3.012 0.020 2.368
H -1.780 -0.156 -1.627
H 5.034 0.667 0.063
H 3.039 -0.913 -0.510
C 4.436 1.158 0.830
O -0.944 -1.376 0.653
H -5.027 1.406 -2.294
C -2.397 0.040 -0.748
B -3.901 0.302 -1.181
C -2.205 -1.074 0.233
O -4.097 1.306 -2.082
C 3.268 0.295 1.218
N 0.070 -0.572 0.080
H 2.142 0.591 -0.594
H 1.275 -1.725 1.288
C 2.416 -0.227 0.072
O -3.085 -1.752 0.703
H 5.045 1.370 1.703
C 1.196 -0.932 0.552
H -1.962 0.951 -0.331
H 4.068 2.092 0.404
H -4.645 -1.072 -0.088
O -4.956 -0.400 -0.712

**CC(=O)C/C=N\OC(=O)CB(O)O, C6H10BNO5**

Rotational constants (GHz): 2.633, 0.250, 0.229

23
CC(=O)C/C=N\OC(=O)CB(O)O
O 1.873 3.246 3.068
C -0.086 -3.677 -2.953
C 0.914 1.123 1.195
C -1.218 -0.655 -0.814
H 0.111 -2.290 -0.497
C -0.982 -2.665 -2.293
C -0.302 -1.713 -1.329
O 0.465 0.164 0.334
O -0.254 4.246 3.062
N -0.906 0.285 -0.012
H -0.897 1.707 2.117
C -0.032 2.187 1.655
H -0.681 -4.381 -3.526
H 2.335 2.490 2.679
H 0.569 -1.261 -1.809
H -0.458 2.677 0.778
H -2.252 -0.653 -1.132
H 0.612 -3.162 -3.615
O 2.072 1.026 1.517
H 0.187 4.855 3.657
H 0.508 -4.204 -2.207
B 0.590 3.263 2.641
O -2.170 -2.608 -2.515